Computed tautomers (isolated molecules, 298.15 K, from a machine-learned potential, ±0.02 eV)

| tautomer A | tautomer B | ΔH (A to B) (eV) | ΔG (A to B) (eV) |
| --- | --- | --- | --- |
| O=CN1CCC(C(F)(F)F)CC1=O | O=CN1CCC(C(F)(F)F)C=C1O | 0.647 | 0.678 |
| O=CN1CCC(Cl)CC1=O | O=CN1CCC(Cl)C=C1O | 0.594 | 0.614 |
| O=CN1CCC(O)CC1=O | O=CN1CCC(O)C=C1O | 0.619 | 0.632 |